## Effects of one substituent (computed, gas phase, 298.15 K, machine-learned potential, ±0.02 eV)

### Bond dissociation enthalpy

substituent: molecule | product | bond dissociation enthalpy (eV)
hydroxymethyl: CSCC(N)CCO | CSC[C](N)CCO + [H] | 3.981
bromo: CSCC(N)CBr | CSC[C](N)CBr + [H] | 3.624
aminomethyl: CSCC(N)CCN | CSC[C](N)CCN + [H] | 3.832
nitro: CSCC(N)C[N+](=O)[O-] | CSC[C](N)C[N+](=O)[O-] + [H] | 3.827
ethynyl: C#CCC(N)CSC | C#CC[C](N)CSC + [H] | 3.910

### Deprotonation enthalpy

substituent: molecule | product | deprotonation enthalpy (eV)
chloromethyl: NC(CCl)Cc1ccccc1 | [NH-]C(CCl)Cc1ccccc1 | 16.397
fluoromethyl: NC(CF)Cc1ccccc1 | [NH-]C(CF)Cc1ccccc1 | 16.592
allyl: C=CCC(N)Cc1ccccc1 | C=CCC([NH-])Cc1ccccc1 | 16.827
tert-butyl: CC(C)(C)C(N)Cc1ccccc1 | CC(C)(C)C([NH-])Cc1ccccc1 | 16.784
hydroxy: NC(O)Cc1ccccc1 | [NH-]C(O)Cc1ccccc1 | 16.388

### Loss of hydrogen from the alcohol

substituent: molecule | product | reaction enthalpy (eV)
hydroxy: CC(=O)CC(CO)CO | CC(=O)CC(C=O)CO + [H][H] | 0.794
acetyl: CC(=O)CC(CO)CC(C)=O | CC(=O)CC(C=O)CC(C)=O + [H][H] | 0.777
ethyl: CCCC(CO)CC(C)=O | CCCC(C=O)CC(C)=O + [H][H] | 0.719
aminomethyl: CC(=O)CC(CO)CCN | CC(=O)CC(C=O)CCN + [H][H] | 0.857
formyl: CC(=O)CC(CO)CC=O | CC(=O)CC(C=O)CC=O + [H][H] | 0.724